Conformers (computed, gas phase, atoms numbered as in the SMILES, hydrogens last, ±0.1 kcal/mol):

COC(CF)(CS(C)(=O)=O)OC

| conformer | shape | relative energy (kcal/mol) |
| --- | --- | --- |
| 1 | C1-O2-C3-C4 -167°; O2-C3-C4-F5 176°; O2-C3-C6-S7 54°; C3-C6-S7-C8 -69°; O2-C3-O11-C12 -68° | 0.00 |
| 2 | C1-O2-C3-C4 178°; O2-C3-C4-F5 158°; O2-C3-C6-S7 159°; C3-C6-S7-C8 56°; O2-C3-O11-C12 -60° | 0.23 |
| 3 | C1-O2-C3-C4 -180°; O2-C3-C4-F5 -175°; O2-C3-C6-S7 98°; C3-C6-S7-C8 71°; O2-C3-O11-C12 60° | 0.44 |
| 4 | C1-O2-C3-C4 57°; O2-C3-C4-F5 -73°; O2-C3-C6-S7 -59°; C3-C6-S7-C8 74°; O2-C3-O11-C12 -55° | 0.97 |
| 5 | C1-O2-C3-C4 -60°; O2-C3-C4-F5 66°; O2-C3-C6-S7 179°; C3-C6-S7-C8 61°; O2-C3-O11-C12 48° | 2.00 |

C1CN[C@@H]2C[C@H](SC[C@@H]3C[C@@H]4CCSCS[C@@H]4C3)S[C@@H]2C1

| conformer | shape | relative energy (kcal/mol) |
| --- | --- | --- |
| 1 | C5-C6-S7-C8 -171°; C6-S7-C8-C9 -59°; S7-C8-C9-C10 -61°; C5 on C4 equatorial; S19 on C20 axial | 0.00 |
| 2 | C5-C6-S7-C8 82°; C6-S7-C8-C9 -69°; S7-C8-C9-C10 -55°; C5 on C4 equatorial; S19 on C20 axial | 1.32 |
| 3 | C5-C6-S7-C8 -60°; C6-S7-C8-C9 -161°; S7-C8-C9-C10 -176°; C5 on C4 axial; S19 on C20 equatorial | 1.96 |
| 4 | C5-C6-S7-C8 179°; C6-S7-C8-C9 175°; S7-C8-C9-C10 -179°; C5 on C4 axial; S19 on C20 equatorial | 2.28 |
| 5 | C5-C6-S7-C8 62°; C6-S7-C8-C9 61°; S7-C8-C9-C10 173°; C5 on C4 axial; S19 on C20 equatorial | 2.71 |

c1cnc(CSc2cccc3[nH]nnc23)nc1

| conformer | shape | relative energy (kcal/mol) |
| --- | --- | --- |
| 1 | N3-C4-C5-S6 88°; C4-C5-S6-C7 67°; C5-S6-C7-C8 -130° | 0.00 |
| 2 | N3-C4-C5-S6 -88°; C4-C5-S6-C7 -68°; C5-S6-C7-C8 132° | 0.00 |
| 3 | N3-C4-C5-S6 93°; C4-C5-S6-C7 70°; C5-S6-C7-C8 -133° | 0.01 |
| 4 | N3-C4-C5-S6 93°; C4-C5-S6-C7 68°; C5-S6-C7-C8 -133° | 0.03 |

CC(=O)CCC[C@@H](Cl)C(C)C

| conformer | shape | relative energy (kcal/mol) |
| --- | --- | --- |
| 1 | C1-C2-C4-C5 -176°; C2-C4-C5-C6 64°; C4-C5-C6-C7 50°; C5-C6-C7-Cl8 57°; C6-C7-C9-C10 -62° | 0.00 |
| 2 | C1-C2-C4-C5 -167°; C2-C4-C5-C6 61°; C4-C5-C6-C7 51°; C5-C6-C7-Cl8 59°; C6-C7-C9-C10 -54° | 0.24 |
| 3 | C1-C2-C4-C5 -172°; C2-C4-C5-C6 73°; C4-C5-C6-C7 -170°; C5-C6-C7-Cl8 179°; C6-C7-C9-C10 177° | 0.30 |
| 4 | C1-C2-C4-C5 -174°; C2-C4-C5-C6 69°; C4-C5-C6-C7 173°; C5-C6-C7-Cl8 65°; C6-C7-C9-C10 174° | 0.55 |
| 5 | C1-C2-C4-C5 177°; C2-C4-C5-C6 171°; C4-C5-C6-C7 56°; C5-C6-C7-Cl8 59°; C6-C7-C9-C10 173° | 0.62 |

COCc1ccc(C)[nH]1

| conformer | shape | relative energy (kcal/mol) |
| --- | --- | --- |
| 1 | C1-O2-C3-C4 -66°; O2-C3-C4-C5 129° | 0.00 |
| 2 | C1-O2-C3-C4 178°; O2-C3-C4-C5 136° | 0.98 |
| 3 | C1-O2-C3-C4 -62°; O2-C3-C4-C5 -75° | 2.08 |

CS[C@@H]1NCN[C@@H]2CC[C@@]21CC[C@@H]1CCCCC[C@]1(N)[Si](C)(C)C

| conformer | shape | relative energy (kcal/mol) |
| --- | --- | --- |
| 1 | C1-S2-C3-N4 -147°; C9-C10-C11-C12 166°; C10-C11-C12-C13 179°; C11-C12-C13-C14 -74°; C18-C19-N20-H53 53° | 0.00 |
| 2 | C1-S2-C3-N4 -58°; C9-C10-C11-C12 166°; C10-C11-C12-C13 -176°; C11-C12-C13-C14 -77°; C18-C19-N20-H53 171° | 1.81 |
| 3 | C1-S2-C3-N4 -61°; C9-C10-C11-C12 -68°; C10-C11-C12-C13 -167°; C11-C12-C13-C14 -72°; C18-C19-N20-H53 54° | 2.16 |
| 4 | C1-S2-C3-N4 -121°; C9-C10-C11-C12 -62°; C10-C11-C12-C13 162°; C11-C12-C13-C14 -73°; C18-C19-N20-H53 -180° | 2.59 |
| 5 | C1-S2-C3-N4 -60°; C9-C10-C11-C12 -82°; C10-C11-C12-C13 65°; C11-C12-C13-C14 -86°; C18-C19-N20-H53 -56° | 4.84 |